**Calculated conformers (isolated molecules, atoms numbered as in the SMILES, hydrogens last, from a machine-learned potential, ±0.1 kcal/mol)**

C#CCC(=N)CC(C)=O:

conformer: shape, energy above the lowest (kcal/mol)
1: C2-C3-C4-N5 131°; C3-C4-C6-C7 -66°; C4-C6-C7-C8 -174°, 0.00
2: C2-C3-C4-N5 116°; C3-C4-C6-C7 -83°; C4-C6-C7-C8 -96°, 0.33
3: C2-C3-C4-N5 -141°; C3-C4-C6-C7 56°; C4-C6-C7-C8 -164°, 0.43
4: C2-C3-C4-N5 -139°; C3-C4-C6-C7 57°; C4-C6-C7-C8 -166°, 0.43
5: C2-C3-C4-N5 -123°; C3-C4-C6-C7 -136°; C4-C6-C7-C8 98°, 0.47

C#CCC(=N)CCCl:

1: C2-C3-C4-N5 -133°; C3-C4-C6-C7 49°; C4-C6-C7-Cl8 59°, 0.00
2: C2-C3-C4-N5 -119°; C3-C4-C6-C7 -179°; C4-C6-C7-Cl8 -179°, 0.09
3: C2-C3-C4-N5 -130°; C3-C4-C6-C7 46°; C4-C6-C7-Cl8 58°, 0.55
4: C2-C3-C4-N5 -132°; C3-C4-C6-C7 -101°; C4-C6-C7-Cl8 -179°, 1.15

C#CCC(=N)Cc1ccc(C(F)(F)F)cc1:

1: C2-C3-C4-N5 2°; C3-C4-C6-C7 71°; C4-C6-C7-C8 -117°; C9-C10-C11-F12 169°, 0.00
2: C2-C3-C4-N5 -130°; C3-C4-C6-C7 63°; C4-C6-C7-C8 73°; C9-C10-C11-F12 -146°, 1.08
3: C2-C3-C4-N5 -129°; C3-C4-C6-C7 62°; C4-C6-C7-C8 -107°; C9-C10-C11-F12 -52°, 1.11
4: C2-C3-C4-N5 128°; C3-C4-C6-C7 -58°; C4-C6-C7-C8 107°; C9-C10-C11-F12 -147°, 1.17
5: C2-C3-C4-N5 -128°; C3-C4-C6-C7 57°; C4-C6-C7-C8 -108°; C9-C10-C11-F12 88°, 1.18